Computed enthalpies of homolysis (isolated molecules, 298.15 K, from a machine-learned potential, ±0.4 kcal/mol):

**C#CC(F)(F)F**

bond,radicals formed,enthalpy of homolysis (kcal/mol)
C-H,[C]#CC(F)(F)F + [H],134.8
C-C,[C]#C + F[C](F)F,124.4
C-F,C#C[C](F)F + [F],118.1

**C#CC(F)F**

bond,radicals formed,enthalpy of homolysis (kcal/mol)
C-H,[C]#CC(F)F + [H],134.2
C-C,[C]#C + F[CH]F,122.1
C-F,C#C[CH]F + [F],106.4
C-H,C#C[C](F)F + [H],94.9

**C#CC(N)=O**

bond,radicals formed,enthalpy of homolysis (kcal/mol)
C-H,[C]#CC(N)=O + [H],132.6
C-C,[C]#C + N[C]=O,117.6
N-H,C#CC([NH])=O + [H],113.5
C-N,C#C[C]=O + [NH2],97.7

**C#CC1CO1**

bond,radicals formed,enthalpy of homolysis (kcal/mol)
C-H,[C]#CC1CO1 + [H],133.6
C-C,[C]#C + [CH]1CO1,128.2
C-H,C#CC1[CH]O1 + [H],103.8
C-H,C#C[C]1CO1 + [H],97.4